# Computed isomers (isolated molecules, 298.15 K)

## C9H11FN4O3 (±3 kJ/mol)

isomer: enthalpy above the lowest of these (kJ/mol)
- O=C(CF)Nc1nnc(C[C@H]2C[C@@H]2C(=O)O)[nH]1: 0
- O=C(N[C@H](F)c1nnon1)[C@]12CC[C@H]1COC2: 321

## C4H5NO3 (±0.8 kJ/mol)

- O=C(O)/N=C/C=C\O: 0
- O=C(O)/N=C/C=C/O: 34
- O=C(O)/N=C\C=C\O: 44

## C8H9BrN2 (±2 kJ/mol)

- Br[C@H]1CNCc2ccncc21: 0
- Br[C@H]1CCc2nnccc2C1: 52
- Brc1nccc(C2CCC2)n1: 73
- C=Cc1c(C)cnn1/C=C/Br: 155

## C3H6N2O (±0.7 kJ/mol)

- N/C=C\C(N)=O: 0
- N/C=C/C(N)=O: 20

## C4H5N3O3 (±1.9 kJ/mol)

- O=C(OCO)c1nnc[nH]1: 0
- O=[N+]([O-])c1cncn1CO: 264

## C7H8BF3N4O6 (±1.3 kJ/mol)

- O=C(OCCOB(O)O)c1nc(C(F)(F)F)nn1/C=N\O: 0
- O=C(OCCOB(O)O)c1nc(C(F)(F)F)nn1/C=N/O: 17